Calculated bond dissociation enthalpy by substituent (isolated molecules, 298.15 K, ±2 kJ/mol):

| substituent | molecule | product | bond dissociation enthalpy (kJ/mol) |
| --- | --- | --- | --- |
| formyl | O=CCCC(F)Cl | O=C[CH]CC(F)Cl + [H] | 385.5 |
| carboxy | O=C(O)CCC(F)Cl | O=C(O)[CH]CC(F)Cl + [H] | 399.3 |
| ethyl | CCCCC(F)Cl | CC[CH]CC(F)Cl + [H] | 415.3 |
| allyl | C=CCCCC(F)Cl | C=CC[CH]CC(F)Cl + [H] | 415.6 |
| carboxymethyl | O=C(O)CCCC(F)Cl | O=C(O)C[CH]CC(F)Cl + [H] | 416.6 |

| substituent | molecule | product | bond dissociation enthalpy (kJ/mol) |
| --- | --- | --- | --- |
| silyl | O=NC([SiH3])CC1CCC1 | [N]=O + [SiH3][CH]CC1CCC1 | 156.5 |
| H | O=NCCC1CCC1 | [N]=O + [CH2]CC1CCC1 | 168.8 |
| tert-butyl | CC(C)(C)C(CC1CCC1)N=O | CC(C)(C)[CH]CC1CCC1 + [N]=O | 169.4 |
| fluoro | O=NC(F)CC1CCC1 | [N]=O + F[CH]CC1CCC1 | 171.9 |
| propargyl | C#CCC(CC1CCC1)N=O | C#CC[CH]CC1CCC1 + [N]=O | 172.3 |

| substituent | molecule | product | bond dissociation enthalpy (kJ/mol) |
| --- | --- | --- | --- |
| amino | NCOC(=O)C(N)C(F)(F)F | NCO[C]=O + N[CH]C(F)(F)F | 339.9 |
| ethyl | CCCOC(=O)C(N)C(F)(F)F | CCCO[C]=O + N[CH]C(F)(F)F | 344.7 |
| hydroxy | NC(C(=O)OCO)C(F)(F)F | N[CH]C(F)(F)F + O=[C]OCO | 346.3 |
| carbamoyl | NC(=O)COC(=O)C(N)C(F)(F)F | NC(=O)CO[C]=O + N[CH]C(F)(F)F | 347.1 |
| cyano | N#CCOC(=O)C(N)C(F)(F)F | N#CCO[C]=O + N[CH]C(F)(F)F | 347.8 |